Conformers (computed, isolated molecules, atoms numbered as in the SMILES, hydrogens last, machine-learned potential, ±0.004 eV):

C[C@@](C[Si](C)(C)C)(c1nc[nH]n1)[Si](C)(C)C

conformer: shape | energy above the lowest (eV)
1: C1-C2-C3-Si4 55°; C2-C3-Si4-C5 -80°; C1-C2-C8-N9 -170°; C1-C2-Si13-C14 46° | 0.000
2: C1-C2-C3-Si4 54°; C2-C3-Si4-C5 -82°; C1-C2-C8-N9 22°; C1-C2-Si13-C14 50° | 0.023
3: C1-C2-C3-Si4 67°; C2-C3-Si4-C5 -1°; C1-C2-C8-N9 32°; C1-C2-Si13-C14 177° | 0.077
4: C1-C2-C3-Si4 174°; C2-C3-Si4-C5 -32°; C1-C2-C8-N9 -71°; C1-C2-Si13-C14 -44° | 0.133

C[C@@H](C[Si](C)(C)C)[C@@H](C)Oc1nnn[nH]1

1: C1-C2-C3-Si4 -172°; C2-C3-Si4-C5 -77°; C1-C2-C8-C9 -58°; C2-C8-O10-C11 82°; C8-O10-C11-N12 4° | 0.000
2: C1-C2-C3-Si4 -78°; C2-C3-Si4-C5 -55°; C1-C2-C8-C9 -55°; C2-C8-O10-C11 78°; C8-O10-C11-N12 2° | 0.028
3: C1-C2-C3-Si4 -89°; C2-C3-Si4-C5 56°; C1-C2-C8-C9 54°; C2-C8-O10-C11 155°; C8-O10-C11-N12 -2° | 0.038
4: C1-C2-C3-Si4 -66°; C2-C3-Si4-C5 -159°; C1-C2-C8-C9 -57°; C2-C8-O10-C11 157°; C8-O10-C11-N12 -3° | 0.041
5: C1-C2-C3-Si4 -65°; C2-C3-Si4-C5 89°; C1-C2-C8-C9 56°; C2-C8-O10-C11 155°; C8-O10-C11-N12 -1° | 0.042